## Deprotonation enthalpies (calculated, gas phase, 298.15 K, ±0.6 kcal/mol)

### C=COC(C=CC(C)=O)c1ccncc1

| ion formed | atom | deprotonation enthalpy (kcal/mol) |
| --- | --- | --- |
| C=COC(C=CC([CH2-])=O)c1ccncc1 | C | 356.8 |

### C=COC(C=CC(C)C)B(O)O

| ion formed | atom | deprotonation enthalpy (kcal/mol) |
| --- | --- | --- |
| C=COC(C=CC(C)C)B([O-])O | O | 352.9 |